Calculated positions (Å) and forces (kcal/mol/Å, ±0.2), distorted molecules. Atoms in the order of the SMILES, hydrogens last

## CP(C)/N=C/C=C/C1CCC1

Energy above the relaxed shape: 146.3 kcal/mol

27
positions, forces
C 1.089 -3.375 3.370 119.0 122.2 5.5
P 1.792 -1.551 2.768 1.7 -39.7 14.7
C 3.426 -2.160 2.272 33.6 -33.9 -113.9
N 1.090 -1.475 1.198 73.9 -158.2 40.3
C 0.517 -0.483 0.933 -84.6 220.2 -37.4
C -0.184 -0.229 -0.406 37.3 57.9 124.0
C -0.693 0.947 -0.678 -3.8 69.2 107.1
C -1.440 1.288 -1.807 33.2 -27.3 -127.4
C -2.773 1.824 -1.731 -116.4 -62.8 -153.5
C -2.604 2.757 -3.204 64.7 122.0 288.0
C -1.041 2.562 -2.644 -44.4 6.9 24.5
H 0.217 -3.120 3.635 -156.7 19.8 38.7
H 1.367 -3.908 2.625 16.9 -89.7 -113.1
H 1.750 -3.484 4.137 33.3 -15.4 56.9
H 3.499 -3.055 1.429 -25.6 40.1 46.7
H 4.028 -2.558 3.006 20.7 -18.5 54.0
H 4.179 -1.529 1.711 -30.8 10.9 18.5
H 0.594 0.522 1.691 -14.5 -49.2 -40.6
H -0.125 -1.021 -0.980 -2.6 -84.2 -76.2
H -0.741 1.870 0.220 12.1 -65.2 -54.7
H -1.379 0.349 -2.561 -8.9 46.3 33.1
H -3.055 2.346 -0.950 -15.7 73.8 87.0
H -3.714 1.119 -1.883 47.2 17.3 10.4
H -2.935 3.879 -3.030 9.2 -60.9 -27.5
H -2.578 2.277 -3.996 -25.6 -96.6 -173.1
H -0.258 2.490 -3.314 33.6 -10.7 -39.5
H -0.749 3.359 -1.969 -6.9 5.6 7.4

## COc1ccc(/C(O)=C/C(=O)CC(C)=O)cc1

Energy above the relaxed shape: 124.5 kcal/mol

31
positions, forces
C -2.301 -1.569 5.254 245.3 -58.6 -269.1
O -2.711 -0.657 4.128 17.5 -20.6 57.8
C -1.891 -0.650 3.082 72.5 -101.4 12.7
C -0.706 -1.589 2.971 -61.9 97.0 -117.6
C -0.003 -1.712 1.712 -231.5 122.4 69.9
C -0.428 -0.937 0.666 -26.2 85.5 -67.4
C 0.425 -0.732 -0.617 -5.5 -44.2 59.7
O 1.376 -1.664 -0.614 -32.5 0.4 44.3
C 0.335 0.187 -1.631 -91.6 5.2 58.0
C 1.106 0.013 -2.775 27.2 16.3 -22.4
O 2.073 -0.787 -2.865 -29.6 22.8 -10.8
C 0.786 1.131 -3.818 2.5 -151.7 -89.7
C 1.298 2.296 -3.313 28.6 173.4 8.3
C 2.780 2.564 -3.513 -2.6 -36.6 73.9
O 0.593 3.257 -2.898 24.1 -59.0 -10.1
C -1.568 -0.056 0.796 44.9 -60.0 63.6
C -2.275 0.030 1.992 -20.7 22.0 -54.2
H -2.248 -2.618 4.816 -8.1 31.7 27.6
H -1.293 -1.256 5.786 -25.7 -14.7 -44.8
H -2.812 -1.332 5.907 -235.7 67.8 252.1
H -0.452 -2.155 3.730 31.1 -57.1 84.1
H 0.822 -2.081 1.672 213.6 -116.8 -9.9
H 1.819 -1.532 -1.423 42.7 0.4 -55.3
H -0.644 0.833 -1.522 58.3 -22.0 -19.6
H 1.257 0.706 -4.848 -11.5 33.1 54.2
H -0.245 1.195 -4.050 -26.3 0.0 8.5
H 3.028 3.387 -2.869 3.8 10.6 2.4
H 3.334 1.676 -3.111 -4.2 14.5 -16.6
H 3.058 2.783 -4.493 4.4 1.7 -39.1
H -1.847 0.652 0.127 -13.5 33.5 -58.9
H -3.234 0.552 1.969 10.5 4.1 8.3